**Tautomers, calculated (gas phase, 298.15 K, ±0.02 eV)**

tautomer A: tautomer B | ΔH (A to B) (eV) | ΔG (A to B) (eV)
- O=C(O)CN(O)C(=O)O: O=C(O)N(O)C=C(O)O | 0.988 | 0.982
- CCNC(=O)C(C#N)CO: CCNC(O)=C(C#N)CO | 0.700 | 0.691
- CCNC(=O)C(C#N)CO: CCN=C(O)C(C#N)CO | 0.738 | 0.743
- N=C(CCC(=O)O)OCC1CC1: N=C(CC=C(O)O)OCC1CC1 | 0.941 | 0.962